**Tautomeric equilibria, computed (isolated molecules, 298.15 K, machine-learned potential, ±0.5 kcal/mol)**

{"tautomer_a": "CC(C)NC(=O)NB(O)O", "tautomer_b": "CC(C)N=C(O)NB(O)O", "delta_h_a_to_b_kcal_per_mol": 18.6, "delta_g_a_to_b_kcal_per_mol": 18.8}
{"tautomer_a": "CC(C)NC(=O)NB(O)O", "tautomer_b": "CC(C)NC(O)=NB(O)O", "delta_h_a_to_b_kcal_per_mol": 18.9, "delta_g_a_to_b_kcal_per_mol": 18.9}